Computed enthalpies of homolysis of CC(C)C1CCCCC1C(F)(F)F (gas phase, 298.15 K, ±0.6 kcal/mol):

| bond | radicals formed | enthalpy of homolysis (kcal/mol) |
| --- | --- | --- |
| C-F | CC(C)C1CCCCC1[C](F)F + [F] | 126.5 |
| C-H | [CH2]C(C)C1CCCCC1C(F)(F)F + [H] | 101.1 |
| C-H | CC(C)C1CCC[CH]C1C(F)(F)F + [H] | 99.7 |
| C-H | CC(C)C1C[CH]CCC1C(F)(F)F + [H] | 99.3 |
| C-H | CC(C)C1CC[CH]CC1C(F)(F)F + [H] | 99.1 |
| C-H | CC(C)C1[CH]CCCC1C(F)(F)F + [H] | 98.7 |
| C-C | CC(C)C1[CH]CCCC1 + F[C](F)F | 98.3 |
| C-H | CC(C)C1CCCC[C]1C(F)(F)F + [H] | 97.6 |
| C-H | CC(C)[C]1CCCCC1C(F)(F)F + [H] | 96.1 |
| C-H | C[C](C)C1CCCCC1C(F)(F)F + [H] | 94.9 |
| C-C | [CH3] + C[CH]C1CCCCC1C(F)(F)F | 86.2 |
| C-C | C[CH]C + FC(F)(F)C1[CH]CCCC1 | 83.8 |